## Calculated reaction enthalpies from bond strengths (gas phase, 298.15 K, bond dissociation enthalpies in kJ/mol, from a machine-learned potential, ±2 kJ/mol)

CC1CCC1CC(=O)O + hydrogen sulfide, S → O=C(O)CC1CCC1S + methane, C: ΔH 2 kJ/mol
  broken: C-C in CC1CCC1CC(=O)O 382, S-H in hydrogen sulfide, S 380
  formed: C-S in O=C(O)CC1CCC1S 322, C-H in methane, C 438